**Calculated bonds broken and formed (isolated molecules, 298.15 K, bond dissociation enthalpies in kJ/mol, machine-learned potential, ±2 kJ/mol)**

NC(CF)c1ccccc1 + F → NC(F)c1ccccc1 + CF
Broken: C-C in NC(CF)c1ccccc1 312.3, F-H in F 570.3
Formed: C-F in NC(F)c1ccccc1 429.0, C-H in CF 422.7
ΔH = 882.6 - 851.7 = 30.9 kJ/mol